Molecules in contact (computed, isolated molecules, best geometry found, against the relaxed molecules far apart, ±0.004 eV):

| pair | energy gained on contact (eV) | closest contact |
| --- | --- | --- |
| O=C[O-] (formate) with C#N (hydrogen cyanide) | 1.019 | O···H 1.67 Å |
| CO[C@@H]1C=CC1 with c1ccoc1 (furan) | 0.160 | H···O 2.64 Å |

7
O=C[O-] and C#N, energy gained on contact 1.019 eV
O 1.556 1.181 -0.157
C 0.445 1.319 -0.688
O -0.571 0.571 -0.607
H 0.302 2.223 -1.329
C -0.569 -1.755 0.924
N -0.688 -2.737 1.524
H -0.474 -0.802 0.333

23
CO[C@@H]1C=CC1 and c1ccoc1, energy gained on contact 0.160 eV
C -1.819 -1.317 -1.281
O -0.419 -1.269 -1.464
C -0.022 -0.048 -2.029
C 1.469 0.130 -2.141
C 1.480 1.240 -1.392
C -0.003 1.206 -1.085
H -2.054 -2.273 -0.823
H -2.158 -0.515 -0.621
H -2.339 -1.235 -2.241
H -0.572 0.131 -2.961
H 2.224 -0.430 -2.673
H 2.256 1.940 -1.117
H -0.591 2.065 -1.408
H -0.245 0.957 -0.053
C 1.333 -0.084 2.283
C 0.403 0.736 3.001
C -0.827 0.252 2.706
O -0.735 -0.806 1.857
C 0.589 -0.994 1.609
H 2.404 0.000 2.263
H 0.621 1.568 3.647
H -1.821 0.527 3.006
H 0.826 -1.778 0.915